**Heats of reaction, computed (gas phase, 298.15 K, ±0.5 to 1.2 kcal/mol)**

reaction,heat of reaction (kcal/mol)
CC(=O)Nc1cc(C=CCCl)cc([N+](=O)[O-])c1 + O (water) -> CC(=O)Nc1cccc(C=CCCl)c1 + O[N+](=O)[O-] (nitric acid),30.3
CC(=O)Nc1cccc(C(Br)C(Br)CCl)c1 -> CC(=O)Nc1cccc(C=CCCl)c1 + BrBr (bromine),25.3
CC(=O)Nc1cccc(C=CC(Cl)Cl)c1 + Cl (hydrogen chloride) -> CC(=O)Nc1cccc(C=CCCl)c1 + ClCl (chlorine),26.7
CC(=O)Nc1cccc(C=CCO)c1 + Cl (hydrogen chloride) -> CC(=O)Nc1cccc(C=CCCl)c1 + O (water),-5.9
NCCC(=O)CBr + [H][H] (hydrogen) -> NCCC(O)CBr,-18.9
NCCC(O)(Cl)CBr + Cl (hydrogen chloride) -> NCCC(O)CBr + ClCl (chlorine),35.6
NCC=CCBr + O (water) -> NCCC(O)CBr,-14.0
NCC(Cl)C(O)CBr + Cl (hydrogen chloride) -> NCCC(O)CBr + ClCl (chlorine),29.4
COC=O (methyl formate) + Cc1ccc(SCC(F)F)c(C(N)=O)c1S(N)(=O)=O -> COC(=O)c1ccc(SCC(F)F)c(C(N)=O)c1S(N)(=O)=O + C (methane),-5.6
COC(=O)c1ccc(S(=O)CC(F)F)c(C(N)=O)c1S(N)(=O)=O + O (water) -> COC(=O)c1ccc(SCC(F)F)c(C(N)=O)c1S(N)(=O)=O + OO (hydrogen peroxide),49.9
COC(=O)c1c(Cl)cc(SCC(F)F)c(C(N)=O)c1S(N)(=O)=O + Cl (hydrogen chloride) -> COC(=O)c1ccc(SCC(F)F)c(C(N)=O)c1S(N)(=O)=O + ClCl (chlorine),27.1
COC(=O)c1c([N+](=O)[O-])cc(SCC(F)F)c(C(N)=O)c1S(N)(=O)=O + O (water) -> COC(=O)c1ccc(SCC(F)F)c(C(N)=O)c1S(N)(=O)=O + O[N+](=O)[O-] (nitric acid),22.4
CC(=O)NCC(C)(C)C + O=C=O (carbon dioxide) -> CC(C)(C)CNC(=O)CC(=O)O,6.6
CC(=O)NCC(C)(C)C + CC(=O)O (acetic acid) -> CC(C)(C)CNC(=O)CC(=O)O + C (methane),-2.5
CC(C)(C)CNC(=O)C(Cl)C(=O)O + Cl (hydrogen chloride) -> CC(C)(C)CNC(=O)CC(=O)O + ClCl (chlorine),24.8
CC(C)(CCl)CNC(=O)CC(=O)O + Cl (hydrogen chloride) -> CC(C)(C)CNC(=O)CC(=O)O + ClCl (chlorine),29.4
O=CCNC(=O)c1ccc(Cl)c(CO)c1 + Cl (hydrogen chloride) -> O=CCNC(=O)c1cccc(CO)c1 + ClCl (chlorine),29.6
CN=CCNC(=O)c1cccc(CO)c1 + O (water) -> O=CCNC(=O)c1cccc(CO)c1 + CN (methylamine),6.3
O=CC(Cl)NC(=O)c1cccc(CO)c1 + Cl (hydrogen chloride) -> O=CCNC(=O)c1cccc(CO)c1 + ClCl (chlorine),28.4
NCC=O + O=C(O)c1cccc(CO)c1 -> O=CCNC(=O)c1cccc(CO)c1 + O (water),-5.6
C=CC1CC(=O)N(CN)C1 -> C#CC1CC(=O)N(CN)C1 + [H][H] (hydrogen),41.1
C#C (acetylene) + CC1CC(=O)N(CN)C1 -> C#CC1CC(=O)N(CN)C1 + C (methane),-5.8
C#CC1CN(CN)C(=O)C1Cl + Cl (hydrogen chloride) -> C#CC1CC(=O)N(CN)C1 + ClCl (chlorine),26.1
C#CC1CC(=O)N(CN)C1Cl + Cl (hydrogen chloride) -> C#CC1CC(=O)N(CN)C1 + ClCl (chlorine),33.2
O=C1CC(=O)N(CO)C1 + [H][H] (hydrogen) -> O=C1CC(O)CN1CO,-15.7
O=C1CC(O)CN1C(O)Cl + Cl (hydrogen chloride) -> O=C1CC(O)CN1CO + ClCl (chlorine),33.3
O=C1C=CCN1CO + O (water) -> O=C1CC(O)CN1CO,-7.4
O=CN1CC(O)CC1=O + [H][H] (hydrogen) -> O=C1CC(O)CN1CO,-8.9
O=[N+]([O-])c1ccc(F)cc1C(O)C12CCCNC1CCC2 + O (water) -> OC(c1cccc(F)c1)C12CCCNC1CCC2 + O[N+](=O)[O-] (nitric acid),24.0
OC(c1cccc(F)c1)C12CCCC1NCCC2Cl + Cl (hydrogen chloride) -> OC(c1cccc(F)c1)C12CCCNC1CCC2 + ClCl (chlorine),28.2
O=[N+]([O-])c1cc(F)cc(C(O)C23CCCNC2CCC3)c1 + O (water) -> OC(c1cccc(F)c1)C12CCCNC1CCC2 + O[N+](=O)[O-] (nitric acid),27.8
OC(c1ccc(Cl)c(F)c1)C12CCCNC1CCC2 + Cl (hydrogen chloride) -> OC(c1cccc(F)c1)C12CCCNC1CCC2 + ClCl (chlorine),27.0
CC(=O)Oc1cnc(C(C)(C)C)c([N+](=O)[O-])c1 + O (water) -> CC(=O)Oc1ccc(C(C)(C)C)nc1 + O[N+](=O)[O-] (nitric acid),21.4
CC(=O)Oc1cnc(C(C)(C)C)cc1[N+](=O)[O-] + O (water) -> CC(=O)Oc1ccc(C(C)(C)C)nc1 + O[N+](=O)[O-] (nitric acid),25.6
CC(=O)Oc1cnc(C(C)(C)C)cc1Cl + Cl (hydrogen chloride) -> CC(=O)Oc1ccc(C(C)(C)C)nc1 + ClCl (chlorine),28.6
CC(=O)Oc1ccc(C(C)(C)CCl)nc1 + Cl (hydrogen chloride) -> CC(=O)Oc1ccc(C(C)(C)C)nc1 + ClCl (chlorine),29.4
NC(Cl)(C(=O)NCC(F)(F)F)c1ccccc1 + Cl (hydrogen chloride) -> NC(C(=O)NCC(F)(F)F)c1ccccc1 + ClCl (chlorine),31.3
CC(F)(F)F + CNC(=O)C(N)c1ccccc1 -> NC(C(=O)NCC(F)(F)F)c1ccccc1 + C (methane),-1.4
NC(C(=O)NCC(F)(F)F)c1cccc(Cl)c1 + Cl (hydrogen chloride) -> NC(C(=O)NCC(F)(F)F)c1ccccc1 + ClCl (chlorine),29.5
NC(C(=O)O)c1ccccc1 + NCC(F)(F)F -> NC(C(=O)NCC(F)(F)F)c1ccccc1 + O (water),-6.8
OB(O)PC(F)Cl + Cl (hydrogen chloride) -> OB(O)PCF + ClCl (chlorine),29.5
C=CC=CC(=O)OC + CCC#N -> COC(=O)C=CC=CCC#N + C (methane),-3.9
COC(=O)C=CC=CC(Cl)C#N + Cl (hydrogen chloride) -> COC(=O)C=CC=CCC#N + ClCl (chlorine),22.1
N#CCC=CC=CC(=O)OCCl + Cl (hydrogen chloride) -> COC(=O)C=CC=CCC#N + ClCl (chlorine),26.1
COC(=O)C1C=CC(CC#N)CC1 -> COC(=O)C=CC=CCC#N + C=C (ethylene),38.4